Distorted molecules: calculated positions (Å) and forces (eV/Å, ±0.009); atoms in the order of the SMILES, hydrogens last

# CC(=O)C/C=C/C=N\c1ccc(C(F)(F)F)cc1

Energy above the relaxed shape: 3.405 eV

atom  x (Å)   y (Å)   z (Å)   Fx (eV/Å)  Fy (eV/Å)  Fz (eV/Å)
C1    4.516   -2.762  -0.735  -2.489     5.254      1.789
C2    2.992   -2.848  -1.096  0.919      -5.618     -0.014
O3    2.391   -3.984  -1.053  2.059      3.922      0.204
C4    2.338   -1.686  -1.675  -3.171     1.545      2.806
C5    0.833   -1.874  -1.688  -1.181     -1.159     -0.658
C6    -0.142  -1.101  -1.143  0.019      -1.588     -1.683
C7    -1.632  -1.359  -1.421  2.881      -0.450     1.094
N8    -2.601  -0.704  -0.931  -0.531     0.918      1.742
C9    -2.359  0.404   0.075   -1.773     1.789      -10.086
C10   -1.819  0.253   1.227   1.033      -5.012     5.442
C11   -1.705  1.231   2.145   2.195      2.489      2.727
C12   -1.899  2.541   1.662   2.762      0.022      7.659
C13   -1.642  3.780   2.633   -2.359     -1.130     -2.348
F14   -1.228  4.853   1.914   0.601      -0.808     1.020
F15   -0.853  3.481   3.651   -0.070     0.666      -0.351
F16   -2.874  4.157   3.089   0.893      -0.132     0.542
C17   -2.293  2.759   0.473   -3.828     2.975      -9.335
C18   -2.550  1.736   -0.502  -0.114     -1.784     2.418
H19   5.024   -2.037  -1.411  -0.291     -0.833     0.028
H20   5.007   -3.667  -0.629  0.708      -1.609     0.399
H21   4.522   -2.020  0.290   0.121      -2.442     -2.313
H22   2.632   -1.478  -2.641  1.078      0.363      -2.047
H23   2.446   -0.794  -1.051  0.828      0.058      -0.132
H24   0.555   -2.803  -2.208  -0.168     0.476      0.114
H25   0.239   -0.268  -0.639  -0.215     1.491      0.932
H26   -1.738  -2.306  -2.004  -0.586     1.078      0.125
H27   -1.694  -0.810  1.569   0.221      1.052      -0.322
H28   -1.222  1.099   3.208   -1.248     0.007      -2.312
H29   -2.618  3.805   0.058   1.140      -1.730     1.227
H30   -2.970  1.843   -1.534  0.568      0.188      1.331

Bond to hydrogen, length, relaxed length, force on H away from its neighbour:
C1–H19 1.114 1.090 -0.692
C1–H20 1.035 1.086 1.784
C1–H21 1.265 1.090 -3.305
C4–H22 1.031 1.096 2.299
C4–H23 1.094 1.091 0.054
C5–H24 1.100 1.083 -0.413
C6–H25 1.045 1.082 1.559
C7–H26 1.117 1.088 -0.923
C10–H27 1.124 1.082 -1.069
C11–H28 1.175 1.080 -2.605
C17–H29 1.171 1.081 -2.296
C18–H30 1.119 1.080 -1.422

# CC(=O)CC(=C=O)c1ccc(F)cc1

Energy above the relaxed shape: 0.294 eV

atom  x (Å)   y (Å)   z (Å)   Fx (eV/Å)  Fy (eV/Å)  Fz (eV/Å)
C1    1.081   2.242   1.113   -1.650     4.363      1.818
C2    0.504   1.267   2.050   0.043      -1.335     0.125
O3    -0.324  1.491   2.903   0.125      0.296      -0.192
C4    1.048   -0.146  1.866   -0.124     -0.262     0.199
C5    1.153   -0.573  0.423   0.026      -0.014     0.018
C6    2.355   -0.834  -0.059  -0.024     -0.004     0.011
O7    3.415   -1.061  -0.477  0.008      0.006      -0.002
C8    -0.034  -0.702  -0.439  -0.007     -0.007     -0.021
C9    -1.311  -0.525  0.098   -0.004     -0.002     0.007
C10   -2.445  -0.644  -0.700  -0.024     0.011      -0.003
C11   -2.290  -0.942  -2.038  0.023      -0.007     0.008
F12   -3.379  -1.058  -2.815  -0.017     0.001      -0.009
C13   -1.040  -1.122  -2.608  -0.019     0.005      -0.013
C14   0.081   -0.998  -1.805  0.035      0.007      0.013
H15   2.137   2.289   1.102   1.087      -0.411     -0.134
H16   0.729   3.312   1.507   0.731      -2.135     -0.831
H17   0.677   2.179   0.137   -0.253     -0.451     -1.020
H18   2.038   -0.165  2.327   0.010      -0.002     0.012
H19   0.411   -0.825  2.434   0.035      -0.047     -0.003
H20   -1.438  -0.293  1.146   -0.001     -0.003     0.007
H21   -3.435  -0.507  -0.291  0.017      -0.003     -0.001
H22   -0.958  -1.350  -3.660  0.001      -0.003     -0.001
H23   1.060   -1.131  -2.250  -0.020     -0.002     0.010

Bond to hydrogen, length, relaxed length, force on H away from its neighbour:
C1–H15 1.057 1.091 1.069
C1–H16 1.193 1.084 -2.404
C1–H17 1.058 1.090 1.064
C4–H18 1.092 1.092 0.014
C4–H19 1.091 1.091 0.007
C9–H20 1.081 1.081 0.006
C10–H21 1.080 1.080 -0.016
C13–H22 1.080 1.080 0.002
C14–H23 1.084 1.084 -0.022